Conformers, calculated (isolated molecules, atoms numbered as in the SMILES, hydrogens last, ±0.004 eV)

**CP(C)[C@]1(/C=C/[C@H]2CC[C@H]3CCN[C@@H]32)CCC[C@H](NO)C[C@H]1S**

conformer: shape | energy above the lowest (eV)
- 1: C1-P2-C4-C5 -61°; P2-C4-C5-C6 -111°; C5-C6-C7-C8 126°; C17-C18-N19-O20 76°; C18-N19-O20-H52 -127° | 0.000
- 2: C1-P2-C4-C5 -38°; P2-C4-C5-C6 -111°; C5-C6-C7-C8 -117°; C17-C18-N19-O20 175°; C18-N19-O20-H52 -123° | 0.056
- 3: C1-P2-C4-C5 -61°; P2-C4-C5-C6 -111°; C5-C6-C7-C8 -120°; C17-C18-N19-O20 -177°; C18-N19-O20-H52 -124° | 0.074
- 4: C1-P2-C4-C5 -39°; P2-C4-C5-C6 -107°; C5-C6-C7-C8 -117°; C17-C18-N19-O20 70°; C18-N19-O20-H52 -125° | 0.081
- 5: C1-P2-C4-C5 -38°; P2-C4-C5-C6 -115°; C5-C6-C7-C8 -130°; C17-C18-N19-O20 -58°; C18-N19-O20-H52 -123° | 0.135

**CP(C)[C@]1(/C=C/[C@H]2CC[C@H]3CCN[C@@H]32)CCC[C@H](NO)C[C@@H]1S**

- 1: C1-P2-C4-C5 75°; P2-C4-C5-C6 -104°; C5-C6-C7-C8 127°; C17-C18-N19-O20 53°; C18-N19-O20-H52 124° | 0.000
- 2: C1-P2-C4-C5 -23°; P2-C4-C5-C6 -107°; C5-C6-C7-C8 -122°; C17-C18-N19-O20 76°; C18-N19-O20-H52 -128° | 0.130
- 3: C1-P2-C4-C5 178°; P2-C4-C5-C6 113°; C5-C6-C7-C8 -32°; C17-C18-N19-O20 160°; C18-N19-O20-H52 127° | 0.147
- 4: C1-P2-C4-C5 -180°; P2-C4-C5-C6 -115°; C5-C6-C7-C8 5°; C17-C18-N19-O20 54°; C18-N19-O20-H52 125° | 0.181
- 5: C1-P2-C4-C5 -48°; P2-C4-C5-C6 -89°; C5-C6-C7-C8 132°; C17-C18-N19-O20 55°; C18-N19-O20-H52 125° | 0.239

**CP(C)[C@]1(/C=C/[C@H]2CC[C@@H]3CCN[C@@H]32)CCC[C@@H](NO)C[C@H]1S**

- 1: C1-P2-C4-C5 56°; P2-C4-C5-C6 -105°; C5-C6-C7-C8 5°; C17-C18-N19-O20 -158°; C18-N19-O20-H52 -128° | 0.000
- 2: C1-P2-C4-C5 -23°; P2-C4-C5-C6 -99°; C5-C6-C7-C8 -125°; C17-C18-N19-O20 69°; C18-N19-O20-H52 -126° | 0.022
- 3: C1-P2-C4-C5 71°; P2-C4-C5-C6 -106°; C5-C6-C7-C8 6°; C17-C18-N19-O20 -54°; C18-N19-O20-H52 -125° | 0.045
- 4: C1-P2-C4-C5 -28°; P2-C4-C5-C6 -101°; C5-C6-C7-C8 2°; C17-C18-N19-O20 175°; C18-N19-O20-H52 124° | 0.046
- 5: C1-P2-C4-C5 160°; P2-C4-C5-C6 -134°; C5-C6-C7-C8 -117°; C17-C18-N19-O20 -54°; C18-N19-O20-H52 -125° | 0.077